**Computed tautomeric equilibria (gas phase, 298.15 K, ±1.4 kJ/mol)**

| tautomer A | tautomer B | ΔH (A to B) (kJ/mol) | ΔG (A to B) (kJ/mol) | B at equilibrium (%) |
| --- | --- | --- | --- | --- |
| CC1NC(=O)C1F | CC1NC(O)=C1F | 139.1 | 139.2 | <1 |
| CC1NC(=O)C1F | CC1N=C(O)C1F | 59.5 | 60.6 | <1 |